**Deprotonation enthalpies, computed (isolated molecules, 298.15 K, ±0.5 kcal/mol)**

**CC(C)c1cnccc1O**

ion formed         atom  deprotonation enthalpy (kcal/mol)
CC(C)c1cnccc1[O-]  O     337.1

**CC(C)c1cnccc1S**

ion formed         atom  deprotonation enthalpy (kcal/mol)
CC(C)c1cnccc1[S-]  S     329.6